**Calculated electron affinities of radicals (gas phase, 298.15 K, ±0.6 kcal/mol)**

{"radical": "[C]#Cc1cscc1S(C)(=O)=O", "anion": "[C-]#Cc1cscc1S(C)(=O)=O", "electron_affinity_kcal_per_mol": 85.3}
{"radical": "C#Cc1cscc1S([CH2])(=O)=O", "anion": "C#Cc1cscc1S([CH2-])(=O)=O", "electron_affinity_kcal_per_mol": 57.1}
{"radical": "COc1cccc([N]C(=O)CC#N)c1", "anion": "COc1cccc([N-]C(=O)CC#N)c1", "electron_affinity_kcal_per_mol": 74.0}
{"radical": "COc1cccc(NC(=O)[CH]C#N)c1", "anion": "COc1cccc(NC(=O)[CH-]C#N)c1", "electron_affinity_kcal_per_mol": 69.0}